Reaction enthalpies from bond strengths, computed (gas phase, 298.15 K, bond dissociation enthalpies in kcal/mol, ±0.5 kcal/mol):

O=C1CC(CO)C(=O)N1 + water, O → OCO + O=C1CCC(=O)N1
Broken: C-C in O=C1CC(CO)C(=O)N1 82.9, O-H in water, O 118.6
Formed: C-O in OCO 98.7, C-H in O=C1CCC(=O)N1 95.0
ΔH = 201.5 - 193.7 = 7.8 kcal/mol

O=C1CC([N+](=O)[O-])C(=O)N1 + bromine, BrBr → hydrogen bromide, Br + O=C1NC(=O)C([N+](=O)[O-])C1Br
Broken: H-C in O=C1CC([N+](=O)[O-])C(=O)N1 97.7, Br-Br in bromine, BrBr 46.0
Formed: H-Br in hydrogen bromide, Br 87.2, C-Br in O=C1NC(=O)C([N+](=O)[O-])C1Br 61.6
ΔH = 143.7 - 148.8 = -5.1 kcal/mol